**Tautomeric equilibria, calculated (gas phase, 298.15 K, ±1.9 kJ/mol)**

tautomer A	tautomer B	ΔH (A to B) (kJ/mol)	ΔG (A to B) (kJ/mol)
CC(=O)CC(O)C1CC1	C=C(O)CC(O)C1CC1	47	50
CC(=O)CC(O)C1CC1	CC(O)=CC(O)C1CC1	41	43
CC(=O)CC(O)C1CO1	C=C(O)CC(O)C1CO1	46	51
CC(=O)CC(O)C1CO1	CC(O)=CC(O)C1CO1	39	42
CC(=O)CC(O)CC(=O)O	CC(O)=CC(O)CC(=O)O	41	45
CC(=O)CC(O)CC(=O)O	CC(=O)CC(O)C=C(O)O	90	91
CC(=O)CC(O)CC(=O)O	C=C(O)CC(O)CC(=O)O	41	46
CC(=O)CC(O)CC(=O)O	C=C(O)CC(O)C=C(O)O	145	151
CC(=O)CC(O)CC(C)(C)C	CC(O)=CC(O)CC(C)(C)C	44	47
CC(=O)CC(O)CC(C)(C)C	C=C(O)CC(O)CC(C)(C)C	54	58
CC(=O)CC(O)CC(C)=O	C=C(O)CC(O)CC(=C)O	97	104
CC(=O)CC(O)CC(C)=O	CC(=O)CC(O)C=C(C)O	34	38
CC(=O)CC(O)CC(C)=O	CC(O)=CC(O)C=C(C)O	85	90
CC(=O)CC(O)CC(C)=O	C=C(O)CC(O)CC(C)=O	39	45
CC(=O)CC(O)CCO	C=C(O)CC(O)CCO	57	63
CC(=O)CC(O)CCO	CC(O)=CC(O)CCO	42	45